Relaxed molecules: calculated positions (Å); atoms in the order of the SMILES, hydrogens last

14
C3H7NO2Si
O 0.314 -1.938 1.227
C 0.476 -0.925 1.863
C 0.249 0.456 1.309
C -0.260 0.432 -0.101
Si 0.668 -0.436 -1.499
N -1.384 1.020 -0.276
O -1.780 0.933 -1.619
H 0.815 -0.969 2.911
H -0.451 0.985 1.961
H 1.203 0.990 1.376
H 1.964 -0.870 -0.946
H 0.915 0.529 -2.585
H -0.099 -1.586 -1.995
H -2.630 1.378 -1.623

Bonds of each atom but hydrogen, with their lengths:
O1: C2 1.207
C2: O1 1.207, C3 1.505, H8 1.102
C3: C2 1.505, C4 1.499, H9 1.093, H10 1.095
C4: C3 1.499, Si5 1.889, N6 1.281
Si5: C4 1.889, H11 1.474, H12 1.474, H13 1.469
N6: C4 1.281, O7 1.403
O7: N6 1.403, H14 0.959

Double bonds: O1=C2, C4=N6

SMILES: O=CC/C([SiH3])=N/O

---

31
C14H16S
C 2.810 0.575 -2.563
C 2.141 1.020 -1.665
C 1.299 1.533 -0.585
C -0.196 1.209 -0.777
C -0.757 1.968 -1.941
C -1.779 2.819 -1.856
C -0.443 -0.290 -0.966
C 0.122 -1.179 0.153
C -0.204 -2.620 -0.126
C 0.706 -3.547 -0.417
C -0.370 -0.759 1.509
C 0.372 -0.421 2.606
C -0.419 -0.069 3.736
C -1.756 -0.146 3.476
S -2.055 -0.643 1.862
H 3.408 0.195 -3.353
H 1.642 1.118 0.364
H 1.419 2.615 -0.519
H -0.709 1.538 0.130
H -0.284 1.788 -2.902
H -2.154 3.338 -2.726
H -2.267 3.013 -0.910
H -0.004 -0.615 -1.911
H -1.521 -0.453 -1.043
H 1.211 -1.082 0.166
H -1.256 -2.888 -0.096
H 0.423 -4.568 -0.626
H 1.760 -3.304 -0.453
H 1.453 -0.432 2.602
H -0.016 0.227 4.692
H -2.578 0.061 4.139

Bonds of each atom but hydrogen, with their lengths:
C1: C2 1.205, H16 1.061
C2: C1 1.205, C3 1.462
C3: C2 1.462, C4 1.542, H17 1.091, H18 1.091
C4: C3 1.542, C5 1.499, C7 1.531, H19 1.093
C5: C4 1.499, C6 1.333, H20 1.086
C6: C5 1.333, H21 1.080, H22 1.082
C7: C4 1.531, C8 1.537, H23 1.091, H24 1.093
C8: C7 1.537, C9 1.504, C11 1.502, H25 1.093
C9: C8 1.504, C10 1.331, H26 1.086
C10: C9 1.331, H27 1.080, H28 1.082
C11: C8 1.502, C12 1.367, S15 1.725
C12: C11 1.367, C13 1.424, H29 1.081
C13: C12 1.424, C14 1.364, H30 1.079
C14: C13 1.364, S15 1.715, H31 1.076
S15: C11 1.725, C14 1.715

Double bonds: C5=C6, C9=C10
Triple bond: C1#C2
Aromatic bonds: C11:C12, C11:S15, C12:C13, C13:C14, C14:S15

SMILES: C#CC[C@@H](C=C)C[C@H](C=C)c1cccs1